**Calculated conformers (isolated molecules, atoms numbered as in the SMILES, hydrogens last, ±0.1 kcal/mol)**

C#Cc1c(CO)cc(CO)c2nsnc12

conformer	shape	ΔE (kcal/mol)
1	C3-C4-C5-O6 -69°; C4-C5-O6-H19 67°; C7-C8-C9-O10 126°; C8-C9-O10-H23 63°; hydrogen bond O10-H···N12 2.26 Å	0.00
2	C3-C4-C5-O6 -126°; C4-C5-O6-H19 65°; C7-C8-C9-O10 -127°; C8-C9-O10-H23 -63°; hydrogen bond O10-H···N12 2.26 Å	0.18
3	C3-C4-C5-O6 180°; C4-C5-O6-H19 178°; C7-C8-C9-O10 -126°; C8-C9-O10-H23 -62°; hydrogen bond O10-H···N12 2.25 Å	0.43
4	C3-C4-C5-O6 68°; C4-C5-O6-H19 -68°; C7-C8-C9-O10 1°; C8-C9-O10-H23 -180°	0.96

C#Cc1c(Cl)c(C#N)c(Br)c(C(C)C)c1B(O)O

conformer	shape	ΔE (kcal/mol)
1	C9-C11-C12-C13 86°; C11-C15-B16-O17 -100°; C15-B16-O17-H27 -175°; C15-B16-O18-H28 1°	0.00
2	C9-C11-C12-C13 -68°; C11-C15-B16-O17 100°; C15-B16-O17-H27 3°; C15-B16-O18-H28 -178°	0.20
3	C9-C11-C12-C13 -88°; C11-C15-B16-O17 -79°; C15-B16-O17-H27 -1°; C15-B16-O18-H28 0°	1.16
4	C9-C11-C12-C13 -89°; C11-C15-B16-O17 103°; C15-B16-O17-H27 174°; C15-B16-O18-H28 -175°	2.61

C#Cc1c(Cl)c(O)cc2ccncc12

conformer	shape	ΔE (kcal/mol)
1	C4-C6-O7-H16 0°	0.00
2	C4-C6-O7-H16 -179°	3.20

C#Cc1c(Cl)cc(/C(=N/c2cnc(O)c(C)c2)NO)c(C#N)c1Br

conformer	shape	ΔE (kcal/mol)
1	C6-C7-C8-N9 -38°; C8-N9-C10-C11 -127°; N12-C13-O14-H28 0°; C7-C8-N18-O19 -38°; C8-N18-O19-H34 122°	0.00
2	C6-C7-C8-N9 -37°; C8-N9-C10-C11 -78°; N12-C13-O14-H28 0°; C7-C8-N18-O19 -39°; C8-N18-O19-H34 121°	0.30
3	C6-C7-C8-N9 131°; C8-N9-C10-C11 -129°; N12-C13-O14-H28 0°; C7-C8-N18-O19 -46°; C8-N18-O19-H34 125°	2.48
4	C6-C7-C8-N9 -43°; C8-N9-C10-C11 -60°; N12-C13-O14-H28 -1°; C7-C8-N18-O19 148°; C8-N18-O19-H34 101°	3.40

C#Cc1c(Cl)cc(/C(=N\c2cnc(O)c(C)c2)NO)c(C#N)c1Br

conformer	shape	ΔE (kcal/mol)
1	C6-C7-C8-N9 121°; C8-N9-C10-C11 -52°; N12-C13-O14-H28 0°; C7-C8-N18-O19 -174°; C8-N18-O19-H34 -1°; hydrogen bond O19-H···N9 1.91 Å	0.00
2	C6-C7-C8-N9 -121°; C8-N9-C10-C11 52°; N12-C13-O14-H28 0°; C7-C8-N18-O19 174°; C8-N18-O19-H34 1°; hydrogen bond O19-H···N9 1.91 Å	0.00
3	C6-C7-C8-N9 -121°; C8-N9-C10-C11 -137°; N12-C13-O14-H28 0°; C7-C8-N18-O19 174°; C8-N18-O19-H34 1°; hydrogen bond O19-H···N9 1.91 Å	0.85
4	C6-C7-C8-N9 -63°; C8-N9-C10-C11 -55°; N12-C13-O14-H28 0°; C7-C8-N18-O19 -170°; C8-N18-O19-H34 -4°; hydrogen bond O19-H···N9 1.92 Å	2.09
5	C6-C7-C8-N9 46°; C8-N9-C10-C11 51°; N12-C13-O14-H28 0°; C7-C8-N18-O19 38°; C8-N18-O19-H34 -122°	2.10

C#Cc1c(Cl)ccc([C@H](C)[C@H]2CCCN[C@H]2O)c1OC

conformer	shape	ΔE (kcal/mol)
1	C7-C8-C9-C10 51°; C8-C9-C11-C12 -180°; N15-C16-O17-H37 -160°; C8-C18-O19-C20 98°; C9 on C11 equatorial; O17 on C16 axial	0.00
2	C7-C8-C9-C10 78°; C8-C9-C11-C12 -179°; N15-C16-O17-H37 68°; C8-C18-O19-C20 -104°; C9 on C11 equatorial; O17 on C16 axial	2.84
3	C7-C8-C9-C10 -116°; C8-C9-C11-C12 -171°; N15-C16-O17-H37 -69°; C8-C18-O19-C20 113°; C9 on C11 equatorial; O17 on C16 axial	2.93
4	C7-C8-C9-C10 -122°; C8-C9-C11-C12 -177°; N15-C16-O17-H37 66°; C8-C18-O19-C20 -113°; C9 on C11 equatorial; O17 on C16 axial	3.99
5	C7-C8-C9-C10 41°; C8-C9-C11-C12 -43°; N15-C16-O17-H37 79°; C8-C18-O19-C20 101°; C9 on C11 equatorial; O17 on C16 axial	4.69